Conformers of O=C(O)[C@H]1C[C@H]1/C=C/c1ccc(C(F)(F)F)cc1 (computed, isolated molecules, atoms numbered as in the SMILES, hydrogens last, machine-learned potential, ±0.1 kcal/mol):

conformer: shape, energy above the lowest (kcal/mol)
1: O1-C2-O3-H19 0°; O1-C2-C4-C5 -21°; C5-C6-C7-C8 -148°; C7-C8-C9-C10 10°; C11-C12-C13-F14 -78°, 0.00
2: O1-C2-O3-H19 0°; O1-C2-C4-C5 -20°; C5-C6-C7-C8 -150°; C7-C8-C9-C10 -177°; C11-C12-C13-F14 -82°, 0.04
3: O1-C2-O3-H19 0°; O1-C2-C4-C5 -19°; C5-C6-C7-C8 -152°; C7-C8-C9-C10 165°; C11-C12-C13-F14 -149°, 0.15
4: O1-C2-O3-H19 1°; O1-C2-C4-C5 158°; C5-C6-C7-C8 -152°; C7-C8-C9-C10 -174°; C11-C12-C13-F14 -126°, 2.02
5: O1-C2-O3-H19 3°; O1-C2-C4-C5 173°; C5-C6-C7-C8 122°; C7-C8-C9-C10 -17°; C11-C12-C13-F14 -94°, 4.43